## Computed conformers of O=C(O)CNC(=O)NOc1ccccc1 (gas phase, atoms numbered as in the SMILES, hydrogens last, from a machine-learned potential, ±0.4 kJ/mol)

| conformer | shape | relative energy (kJ/mol) |
| --- | --- | --- |
| 1 | O1-C2-O3-H16 0°; O1-C2-C4-N5 1°; C2-C4-N5-C6 -160°; C4-N5-C6-O7 -5°; N5-C6-N8-O9 -25° | 0.0 |
| 2 | O1-C2-O3-H16 0°; O1-C2-C4-N5 -2°; C2-C4-N5-C6 172°; C4-N5-C6-O7 3°; N5-C6-N8-O9 26° | 0.1 |
| 3 | O1-C2-O3-H16 -178°; O1-C2-C4-N5 -123°; C2-C4-N5-C6 -77°; C4-N5-C6-O7 6°; N5-C6-N8-O9 26°; hydrogen bond O3-H···O7 1.77 Å | 3.5 |
| 4 | O1-C2-O3-H16 -178°; O1-C2-C4-N5 -123°; C2-C4-N5-C6 -78°; C4-N5-C6-O7 6°; N5-C6-N8-O9 24°; hydrogen bond O3-H···O7 1.78 Å | 3.5 |
| 5 | O1-C2-O3-H16 -2°; O1-C2-C4-N5 176°; C2-C4-N5-C6 -78°; C4-N5-C6-O7 -9°; N5-C6-N8-O9 -26° | 7.2 |